Calculated enthalpies of homolysis (gas phase, 298.15 K, ±0.6 kcal/mol):

**CC(=O)Nc1cc(N)nc(C2CC2)c1**

{"bond": "C-C", "radicals_formed": "[CH3] (methyl radical) + Nc1cc(N[C]=O)cc(C2CC2)n1", "enthalpy_of_homolysis_kcal_per_mol": 88.1}
{"bond": "C-N", "radicals_formed": "C[C]=O (acetyl radical) + [NH]c1cc(N)nc(C2CC2)c1", "enthalpy_of_homolysis_kcal_per_mol": 87.5}
{"bond": "C-N", "radicals_formed": "CC([NH])=O + Nc1c[c]cc(C2CC2)n1", "enthalpy_of_homolysis_kcal_per_mol": 111.0}
{"bond": "C-N", "radicals_formed": "CC(=O)Nc1c[c]nc(C2CC2)c1 + [NH2] (amino radical)", "enthalpy_of_homolysis_kcal_per_mol": 105.5}
{"bond": "C-C", "radicals_formed": "CC(=O)Nc1c[c]nc(N)c1 + [CH]1CC1", "enthalpy_of_homolysis_kcal_per_mol": 111.3}
{"bond": "C-H", "radicals_formed": "[CH2]C(=O)Nc1cc(N)nc(C2CC2)c1 + [H] (hydrogen atom)", "enthalpy_of_homolysis_kcal_per_mol": 97.9}
{"bond": "N-H", "radicals_formed": "CC(=O)[N]c1cc(N)nc(C2CC2)c1 + [H] (hydrogen atom)", "enthalpy_of_homolysis_kcal_per_mol": 101.1}
{"bond": "C-H", "radicals_formed": "CC(=O)Nc1[c]c(N)nc(C2CC2)c1 + [H] (hydrogen atom)", "enthalpy_of_homolysis_kcal_per_mol": 114.3}
{"bond": "N-H", "radicals_formed": "CC(=O)Nc1cc([NH])nc(C2CC2)c1 + [H] (hydrogen atom)", "enthalpy_of_homolysis_kcal_per_mol": 95.2}
{"bond": "C-H", "radicals_formed": "CC(=O)Nc1cc(N)nc([C]2CC2)c1 + [H] (hydrogen atom)", "enthalpy_of_homolysis_kcal_per_mol": 101.5}
{"bond": "C-H", "radicals_formed": "CC(=O)Nc1cc(N)nc(C2[CH]C2)c1 + [H] (hydrogen atom)", "enthalpy_of_homolysis_kcal_per_mol": 108.8}
{"bond": "C-H", "radicals_formed": "CC(=O)Nc1[c]c(C2CC2)nc(N)c1 + [H] (hydrogen atom)", "enthalpy_of_homolysis_kcal_per_mol": 114.7}

**CC(=O)Nc1cc(O)cc(C(=O)O)n1**

{"bond": "C-C", "radicals_formed": "[CH3] (methyl radical) + O=[C]Nc1cc(O)cc(C(=O)O)n1", "enthalpy_of_homolysis_kcal_per_mol": 89.4}
{"bond": "C-N", "radicals_formed": "C[C]=O (acetyl radical) + [NH]c1cc(O)cc(C(=O)O)n1", "enthalpy_of_homolysis_kcal_per_mol": 88.5}
{"bond": "C-N", "radicals_formed": "CC([NH])=O + O=C(O)c1cc(O)c[c]n1", "enthalpy_of_homolysis_kcal_per_mol": 112.0}
{"bond": "C-O", "radicals_formed": "CC(=O)Nc1c[c]cc(C(=O)O)n1 + [OH] (hydroxyl radical)", "enthalpy_of_homolysis_kcal_per_mol": 114.0}
{"bond": "C-C", "radicals_formed": "CC(=O)Nc1cc(O)c[c]n1 + O=[C]O", "enthalpy_of_homolysis_kcal_per_mol": 102.2}
{"bond": "C-O", "radicals_formed": "CC(=O)Nc1cc(O)cc([C]=O)n1 + [OH] (hydroxyl radical)", "enthalpy_of_homolysis_kcal_per_mol": 111.6}
{"bond": "C-H", "radicals_formed": "[CH2]C(=O)Nc1cc(O)cc(C(=O)O)n1 + [H] (hydrogen atom)", "enthalpy_of_homolysis_kcal_per_mol": 98.0}
{"bond": "N-H", "radicals_formed": "CC(=O)[N]c1cc(O)cc(C(=O)O)n1 + [H] (hydrogen atom)", "enthalpy_of_homolysis_kcal_per_mol": 105.2}
{"bond": "C-H", "radicals_formed": "CC(=O)Nc1[c]c(O)cc(C(=O)O)n1 + [H] (hydrogen atom)", "enthalpy_of_homolysis_kcal_per_mol": 114.6}
{"bond": "O-H", "radicals_formed": "CC(=O)Nc1cc([O])cc(C(=O)O)n1 + [H] (hydrogen atom)", "enthalpy_of_homolysis_kcal_per_mol": 98.4}
{"bond": "C-H", "radicals_formed": "CC(=O)Nc1cc(O)[c]c(C(=O)O)n1 + [H] (hydrogen atom)", "enthalpy_of_homolysis_kcal_per_mol": 117.4}
{"bond": "O-H", "radicals_formed": "CC(=O)Nc1cc(O)cc(C([O])=O)n1 + [H] (hydrogen atom)", "enthalpy_of_homolysis_kcal_per_mol": 111.3}

**CC(=O)Nc1cc(O)cc(CO)n1**

{"bond": "C-C", "radicals_formed": "[CH3] (methyl radical) + O=[C]Nc1cc(O)cc(CO)n1", "enthalpy_of_homolysis_kcal_per_mol": 89.2}
{"bond": "C-N", "radicals_formed": "C[C]=O (acetyl radical) + [NH]c1cc(O)cc(CO)n1", "enthalpy_of_homolysis_kcal_per_mol": 87.8}
{"bond": "C-N", "radicals_formed": "CC([NH])=O + OCc1cc(O)c[c]n1", "enthalpy_of_homolysis_kcal_per_mol": 112.4}
{"bond": "C-O", "radicals_formed": "CC(=O)Nc1c[c]cc(CO)n1 + [OH] (hydroxyl radical)", "enthalpy_of_homolysis_kcal_per_mol": 114.1}
{"bond": "C-C", "radicals_formed": "CC(=O)Nc1cc(O)c[c]n1 + [CH2]O", "enthalpy_of_homolysis_kcal_per_mol": 98.3}
{"bond": "C-O", "radicals_formed": "[CH2]c1cc(O)cc(NC(C)=O)n1 + [OH] (hydroxyl radical)", "enthalpy_of_homolysis_kcal_per_mol": 84.7}
{"bond": "C-H", "radicals_formed": "[CH2]C(=O)Nc1cc(O)cc(CO)n1 + [H] (hydrogen atom)", "enthalpy_of_homolysis_kcal_per_mol": 98.0}
{"bond": "N-H", "radicals_formed": "CC(=O)[N]c1cc(O)cc(CO)n1 + [H] (hydrogen atom)", "enthalpy_of_homolysis_kcal_per_mol": 104.6}
{"bond": "C-H", "radicals_formed": "CC(=O)Nc1[c]c(O)cc(CO)n1 + [H] (hydrogen atom)", "enthalpy_of_homolysis_kcal_per_mol": 115.1}
{"bond": "O-H", "radicals_formed": "CC(=O)Nc1cc([O])cc(CO)n1 + [H] (hydrogen atom)", "enthalpy_of_homolysis_kcal_per_mol": 97.4}
{"bond": "C-H", "radicals_formed": "CC(=O)Nc1cc(O)[c]c(CO)n1 + [H] (hydrogen atom)", "enthalpy_of_homolysis_kcal_per_mol": 116.1}
{"bond": "C-H", "radicals_formed": "CC(=O)Nc1cc(O)cc([CH]O)n1 + [H] (hydrogen atom)", "enthalpy_of_homolysis_kcal_per_mol": 80.5}
{"bond": "O-H", "radicals_formed": "CC(=O)Nc1cc(O)cc(C[O])n1 + [H] (hydrogen atom)", "enthalpy_of_homolysis_kcal_per_mol": 106.1}

**CC(=O)Nc1cc(O)nc(Br)c1**

{"bond": "C-C", "radicals_formed": "[CH3] (methyl radical) + O=[C]Nc1cc(O)nc(Br)c1", "enthalpy_of_homolysis_kcal_per_mol": 88.9}
{"bond": "C-N", "radicals_formed": "C[C]=O (acetyl radical) + [NH]c1cc(O)nc(Br)c1", "enthalpy_of_homolysis_kcal_per_mol": 88.2}
{"bond": "C-N", "radicals_formed": "CC([NH])=O + Oc1c[c]cc(Br)n1", "enthalpy_of_homolysis_kcal_per_mol": 111.1}
{"bond": "C-O", "radicals_formed": "CC(=O)Nc1c[c]nc(Br)c1 + [OH] (hydroxyl radical)", "enthalpy_of_homolysis_kcal_per_mol": 116.0}
{"bond": "C-Br", "radicals_formed": "CC(=O)Nc1c[c]nc(O)c1 + [Br] (bromine atom)", "enthalpy_of_homolysis_kcal_per_mol": 78.6}
{"bond": "C-H", "radicals_formed": "[CH2]C(=O)Nc1cc(O)nc(Br)c1 + [H] (hydrogen atom)", "enthalpy_of_homolysis_kcal_per_mol": 98.1}
{"bond": "N-H", "radicals_formed": "CC(=O)[N]c1cc(O)nc(Br)c1 + [H] (hydrogen atom)", "enthalpy_of_homolysis_kcal_per_mol": 102.5}
{"bond": "C-H", "radicals_formed": "CC(=O)Nc1[c]c(O)nc(Br)c1 + [H] (hydrogen atom)", "enthalpy_of_homolysis_kcal_per_mol": 116.2}
{"bond": "O-H", "radicals_formed": "CC(=O)Nc1cc([O])nc(Br)c1 + [H] (hydrogen atom)", "enthalpy_of_homolysis_kcal_per_mol": 96.8}
{"bond": "C-H", "radicals_formed": "CC(=O)Nc1[c]c(Br)nc(O)c1 + [H] (hydrogen atom)", "enthalpy_of_homolysis_kcal_per_mol": 116.0}

**CC(=O)Nc1cc(OC(C)=O)nc(C(F)(F)F)c1**

{"bond": "C-C", "radicals_formed": "[CH3] (methyl radical) + CC(=O)Oc1cc(N[C]=O)cc(C(F)(F)F)n1", "enthalpy_of_homolysis_kcal_per_mol": 89.5}
{"bond": "C-N", "radicals_formed": "C[C]=O (acetyl radical) + CC(=O)Oc1cc([NH])cc(C(F)(F)F)n1", "enthalpy_of_homolysis_kcal_per_mol": 88.2}
{"bond": "C-N", "radicals_formed": "CC([NH])=O + CC(=O)Oc1c[c]cc(C(F)(F)F)n1", "enthalpy_of_homolysis_kcal_per_mol": 112.0}
{"bond": "C-O", "radicals_formed": "CC(=O)Nc1c[c]nc(C(F)(F)F)c1 + CC([O])=O", "enthalpy_of_homolysis_kcal_per_mol": 99.1}
{"bond": "C-O", "radicals_formed": "CC(=O)Nc1cc([O])nc(C(F)(F)F)c1 + C[C]=O (acetyl radical)", "enthalpy_of_homolysis_kcal_per_mol": 82.9}
{"bond": "C-C", "radicals_formed": "CC(=O)Nc1cc(O[C]=O)nc(C(F)(F)F)c1 + [CH3] (methyl radical)", "enthalpy_of_homolysis_kcal_per_mol": 93.0}
{"bond": "C-C", "radicals_formed": "CC(=O)Nc1c[c]nc(OC(C)=O)c1 + F[C](F)F", "enthalpy_of_homolysis_kcal_per_mol": 105.2}
{"bond": "C-F", "radicals_formed": "CC(=O)Nc1cc(OC(C)=O)nc([C](F)F)c1 + [F] (fluorine atom)", "enthalpy_of_homolysis_kcal_per_mol": 119.1}
{"bond": "C-H", "radicals_formed": "[CH2]C(=O)Nc1cc(OC(C)=O)nc(C(F)(F)F)c1 + [H] (hydrogen atom)", "enthalpy_of_homolysis_kcal_per_mol": 98.1}
{"bond": "N-H", "radicals_formed": "CC(=O)[N]c1cc(OC(C)=O)nc(C(F)(F)F)c1 + [H] (hydrogen atom)", "enthalpy_of_homolysis_kcal_per_mol": 102.4}
{"bond": "C-H", "radicals_formed": "CC(=O)Nc1[c]c(OC(C)=O)nc(C(F)(F)F)c1 + [H] (hydrogen atom)", "enthalpy_of_homolysis_kcal_per_mol": 114.0}
{"bond": "C-H", "radicals_formed": "[CH2]C(=O)Oc1cc(NC(C)=O)cc(C(F)(F)F)n1 + [H] (hydrogen atom)", "enthalpy_of_homolysis_kcal_per_mol": 98.8}
{"bond": "C-H", "radicals_formed": "CC(=O)Nc1[c]c(C(F)(F)F)nc(OC(C)=O)c1 + [H] (hydrogen atom)", "enthalpy_of_homolysis_kcal_per_mol": 115.6}

**CC(=O)Nc1cc(S(C)(=O)=O)cc(S(C)(=O)=O)n1**

{"bond": "C-C", "radicals_formed": "[CH3] (methyl radical) + CS(=O)(=O)c1cc(N[C]=O)nc(S(C)(=O)=O)c1", "enthalpy_of_homolysis_kcal_per_mol": 90.0}
{"bond": "C-N", "radicals_formed": "C[C]=O (acetyl radical) + CS(=O)(=O)c1cc([NH])nc(S(C)(=O)=O)c1", "enthalpy_of_homolysis_kcal_per_mol": 88.9}
{"bond": "C-N", "radicals_formed": "CC([NH])=O + CS(=O)(=O)c1c[c]nc(S(C)(=O)=O)c1", "enthalpy_of_homolysis_kcal_per_mol": 112.1}
{"bond": "C-S", "radicals_formed": "CC(=O)Nc1c[c]cc(S(C)(=O)=O)n1 + C[S](=O)=O", "enthalpy_of_homolysis_kcal_per_mol": 79.1}
{"bond": "C-S", "radicals_formed": "CC(=O)Nc1cc([S](=O)=O)cc(S(C)(=O)=O)n1 + [CH3] (methyl radical)", "enthalpy_of_homolysis_kcal_per_mol": 72.7}
{"bond": "C-S", "radicals_formed": "CC(=O)Nc1cc(S(C)(=O)=O)c[c]n1 + C[S](=O)=O", "enthalpy_of_homolysis_kcal_per_mol": 75.7}
{"bond": "C-S", "radicals_formed": "CC(=O)Nc1cc(S(C)(=O)=O)cc([S](=O)=O)n1 + [CH3] (methyl radical)", "enthalpy_of_homolysis_kcal_per_mol": 72.8}
{"bond": "C-H", "radicals_formed": "[CH2]C(=O)Nc1cc(S(C)(=O)=O)cc(S(C)(=O)=O)n1 + [H] (hydrogen atom)", "enthalpy_of_homolysis_kcal_per_mol": 98.0}
{"bond": "N-H", "radicals_formed": "CC(=O)[N]c1cc(S(C)(=O)=O)cc(S(C)(=O)=O)n1 + [H] (hydrogen atom)", "enthalpy_of_homolysis_kcal_per_mol": 105.8}
{"bond": "C-H", "radicals_formed": "CC(=O)Nc1[c]c(S(C)(=O)=O)cc(S(C)(=O)=O)n1 + [H] (hydrogen atom)", "enthalpy_of_homolysis_kcal_per_mol": 114.7}
{"bond": "C-H", "radicals_formed": "[CH2]S(=O)(=O)c1cc(NC(C)=O)nc(S(C)(=O)=O)c1 + [H] (hydrogen atom)", "enthalpy_of_homolysis_kcal_per_mol": 104.5}
{"bond": "C-H", "radicals_formed": "CC(=O)Nc1cc(S(C)(=O)=O)[c]c(S(C)(=O)=O)n1 + [H] (hydrogen atom)", "enthalpy_of_homolysis_kcal_per_mol": 118.0}
{"bond": "C-H", "radicals_formed": "[CH2]S(=O)(=O)c1cc(S(C)(=O)=O)cc(NC(C)=O)n1 + [H] (hydrogen atom)", "enthalpy_of_homolysis_kcal_per_mol": 104.8}

**CC(=O)Nc1cc([N+](=O)[O-])cc(C(N)=O)n1**

{"bond": "C-C", "radicals_formed": "[CH3] (methyl radical) + NC(=O)c1cc([N+](=O)[O-])cc(N[C]=O)n1", "enthalpy_of_homolysis_kcal_per_mol": 89.7}
{"bond": "C-N", "radicals_formed": "C[C]=O (acetyl radical) + [NH]c1cc([N+](=O)[O-])cc(C(N)=O)n1", "enthalpy_of_homolysis_kcal_per_mol": 87.8}
{"bond": "C-N", "radicals_formed": "CC([NH])=O + NC(=O)c1cc([N+](=O)[O-])c[c]n1", "enthalpy_of_homolysis_kcal_per_mol": 111.3}
{"bond": "C-C", "radicals_formed": "CC(=O)Nc1cc([N+](=O)[O-])c[c]n1 + N[C]=O", "enthalpy_of_homolysis_kcal_per_mol": 99.3}
{"bond": "C-N", "radicals_formed": "CC(=O)Nc1cc([N+](=O)[O-])cc([C]=O)n1 + [NH2] (amino radical)", "enthalpy_of_homolysis_kcal_per_mol": 104.5}
{"bond": "C-H", "radicals_formed": "[CH2]C(=O)Nc1cc([N+](=O)[O-])cc(C(N)=O)n1 + [H] (hydrogen atom)", "enthalpy_of_homolysis_kcal_per_mol": 98.0}
{"bond": "N-H", "radicals_formed": "CC(=O)[N]c1cc([N+](=O)[O-])cc(C(N)=O)n1 + [H] (hydrogen atom)", "enthalpy_of_homolysis_kcal_per_mol": 102.8}
{"bond": "C-H", "radicals_formed": "CC(=O)Nc1[c]c([N+](=O)[O-])cc(C(N)=O)n1 + [H] (hydrogen atom)", "enthalpy_of_homolysis_kcal_per_mol": 117.1}
{"bond": "C-H", "radicals_formed": "CC(=O)Nc1cc([N+](=O)[O-])[c]c(C(N)=O)n1 + [H] (hydrogen atom)", "enthalpy_of_homolysis_kcal_per_mol": 119.6}
{"bond": "N-H", "radicals_formed": "CC(=O)Nc1cc([N+](=O)[O-])cc(C([NH])=O)n1 + [H] (hydrogen atom)", "enthalpy_of_homolysis_kcal_per_mol": 116.1}
{"bond": "C-N", "radicals_formed": "CC(=O)Nc1c[c]cc(C(N)=O)n1 + O=[N+][O-]", "enthalpy_of_homolysis_kcal_per_mol": 69.3}

**CC(=O)Oc1cc(C(C)=O)nc(C(C)=O)c1**

{"bond": "C-C", "radicals_formed": "[CH3] (methyl radical) + CC(=O)c1cc(O[C]=O)cc(C(C)=O)n1", "enthalpy_of_homolysis_kcal_per_mol": 94.1}
{"bond": "C-O", "radicals_formed": "C[C]=O (acetyl radical) + CC(=O)c1cc([O])cc(C(C)=O)n1", "enthalpy_of_homolysis_kcal_per_mol": 84.0}
{"bond": "C-O", "radicals_formed": "CC([O])=O + CC(=O)c1c[c]cc(C(C)=O)n1", "enthalpy_of_homolysis_kcal_per_mol": 99.5}
{"bond": "C-C", "radicals_formed": "CC(=O)Oc1c[c]nc(C(C)=O)c1 + C[C]=O (acetyl radical)", "enthalpy_of_homolysis_kcal_per_mol": 94.2}
{"bond": "C-C", "radicals_formed": "CC(=O)Oc1cc([C]=O)nc(C(C)=O)c1 + [CH3] (methyl radical)", "enthalpy_of_homolysis_kcal_per_mol": 88.8}
{"bond": "C-H", "radicals_formed": "[CH2]C(=O)Oc1cc(C(C)=O)nc(C(C)=O)c1 + [H] (hydrogen atom)", "enthalpy_of_homolysis_kcal_per_mol": 98.5}
{"bond": "C-H", "radicals_formed": "CC(=O)Oc1[c]c(C(C)=O)nc(C(C)=O)c1 + [H] (hydrogen atom)", "enthalpy_of_homolysis_kcal_per_mol": 116.2}
{"bond": "C-H", "radicals_formed": "[CH2]C(=O)c1cc(OC(C)=O)cc(C(C)=O)n1 + [H] (hydrogen atom)", "enthalpy_of_homolysis_kcal_per_mol": 95.6}